## Tautomeric equilibria, computed (gas phase, 298.15 K, ±1.9 kJ/mol)

tautomer A,tautomer B,ΔH (A to B) (kJ/mol),ΔG (A to B) (kJ/mol)
OC(=NCS)NCC1CC1,O=C(NCS)NCC1CC1,-63.5,-64.6
OC(=NCC1CC1)NCS,O=C(NCS)NCC1CC1,-70.9,-73.4